Effects of one substituent (calculated, isolated molecules, 298.15 K, ±0.6 kcal/mol):

Bond dissociation enthalpy

substituent: molecule, product, bond dissociation enthalpy (kcal/mol)
benzyl: O=C(CCl)c1cccc(Cc2ccccc2)c1, O=[C]c1cccc(Cc2ccccc2)c1 + [CH2]Cl, 79.8
formyl: O=Cc1cccc(C(=O)CCl)c1, O=[C]c1cccc(C=O)c1 + [CH2]Cl, 79.7
amino: Nc1cccc(C(=O)CCl)c1, Nc1cccc([C]=O)c1 + [CH2]Cl, 79.4
fluoro: O=C(CCl)c1cccc(F)c1, O=[C]c1cccc(F)c1 + [CH2]Cl, 79.6
ethyl: CCc1cccc(C(=O)CCl)c1, CCc1cccc([C]=O)c1 + [CH2]Cl, 79.3

Deprotonation enthalpy

substituent: molecule, product, deprotonation enthalpy (kcal/mol)
bromo: CC(=O)CNS(=O)(=O)CBr, CC(=O)[CH-]NS(=O)(=O)CBr, 340.2
vinyl: C=CCS(=O)(=O)NCC(C)=O, C=CCS(=O)(=O)N[CH-]C(C)=O, 344.8
ethynyl: C#CCS(=O)(=O)NCC(C)=O, C#CCS(=O)(=O)N[CH-]C(C)=O, 342.3
cyano: CC(=O)CNS(=O)(=O)CC#N, CC(=O)[CH-]NS(=O)(=O)CC#N, 336.1
carboxy: CC(=O)CNS(=O)(=O)CC(=O)O, CC(=O)[CH-]NS(=O)(=O)CC(=O)O, 336.6